# Dissociation curves of N[C@@H]1CC1=O and Br, N···Br, computed (isolated molecules, molecules kept rigid in the shapes that they have in contact, zero with the same shapes far apart, ±0.004 eV)

distance (Å): interaction energy (eV)
- 2.84: -0.144
- 3.04: -0.304
- 3.24: -0.340
- 3.44: -0.320
- 3.64: -0.279
- 3.94: -0.211
- 4.24: -0.153
- 4.74: -0.086
- 5.24: -0.049
- 6.24: -0.017
- 7.24: -0.008
- 9.24: -0.002